# Geometry and vibrations of C=CC[C@@H]1C=C[C@@H](CC)C=C1, C11H16, calculated (isolated molecules, Å, at the energy minimum)

Frequencies (harmonic, cm-1): 30, 68, 80, 101, 146, 172, 222, 282, 303, 359, 404, 458, 464, 488, 581, 635, 670, 736, 746, 793, 840, 861, 927, 933, 937, 944, 968, 988, 1000, 1005, 1022, 1061, 1077, 1089, 1105, 1125, 1155, 1188, 1221, 1241, 1279, 1286, 1289, 1325, 1339, 1368, 1376, 1399, 1417, 1423, 1449, 1457, 1488, 1494, 1502, 1514, 1685, 1694, 1732, 2977, 2987, 3021, 3028, 3040, 3066, 3078, 3116, 3118, 3134, 3137, 3142, 3145, 3159, 3171, 3235
Zero-point energy: 150.8 kcal/mol
Entropy at 298.15 K (vibrations below 60 cm^-1 counted as 60): 442.1 J/(mol K)
Rotational constants (GHz): 2.620, 0.565, 0.527

27
C=CC[C@@H]1C=C[C@@H](CC)C=C1 C11H16
H -0.031 -3.043 -0.510
C 1.863 -0.164 -0.166
H 0.051 2.321 2.154
H -3.894 3.066 1.241
H -0.913 -0.741 -2.160
C -2.861 2.953 0.946
C -0.947 0.061 -0.231
C 1.245 0.339 0.903
H 1.322 -4.105 -0.904
C 1.504 -2.107 -1.715
H 1.523 -0.050 -2.248
H -2.025 0.171 -0.244
H 1.508 -2.848 0.320
C 1.157 -0.640 -1.400
H -2.538 3.468 0.050
H -2.373 1.705 2.546
H 2.585 -2.183 -1.854
C -2.012 2.212 1.656
H -0.603 -0.061 1.859
H 2.943 -0.257 -0.159
C -0.572 2.002 1.313
C -0.239 0.526 1.005
H 1.832 0.655 1.758
H 1.046 -2.370 -2.672
C -0.325 -0.439 -1.299
H -0.297 2.613 0.451
C 1.050 -3.084 -0.640